Bonds broken and formed, computed (isolated molecules, 298.15 K, bond dissociation enthalpies in kJ/mol, ±2 kJ/mol)

CN(C)COC(=N)CC(F)F + chloromethane, CCl -> CC(=N)OCN(C)C + FC(F)CCl; broken C-C in CN(C)COC(=N)CC(F)F 392.7, C-Cl in chloromethane, CCl 349.7; formed C-C in CC(=N)OCN(C)C 390.8, C-Cl in FC(F)CCl 350.5; ΔH 742.4 - 741.3 = 1.1 kJ/mol